# Computed deprotonation enthalpy by substituent (isolated molecules, 298.15 K, ±0.5 kcal/mol)

substituent: molecule | product | deprotonation enthalpy (kcal/mol)
nitro: O=[N+]([O-])CSC[N+](=O)[O-] | O=[N+]([O-])[CH-]SC[N+](=O)[O-] | 334.0
formyl: O=CCSC[N+](=O)[O-] | O=C[CH-]SC[N+](=O)[O-] | 339.7
methylsulfonyl: CS(=O)(=O)CSC[N+](=O)[O-] | CS(=O)(=O)[CH-]SC[N+](=O)[O-] | 341.9
cyano: N#CCSC[N+](=O)[O-] | N#C[CH-]SC[N+](=O)[O-] | 342.6
acetyl: CC(=O)CSC[N+](=O)[O-] | CC(=O)[CH-]SC[N+](=O)[O-] | 342.8
carboxy: O=C(O)CSC[N+](=O)[O-] | O=C(O)[CH-]SC[N+](=O)[O-] | 343.4
methoxycarbonyl: COC(=O)CSC[N+](=O)[O-] | COC(=O)[CH-]SC[N+](=O)[O-] | 346.3
carbamoyl: NC(=O)CSC[N+](=O)[O-] | NC(=O)[CH-]SC[N+](=O)[O-] | 348.0
methylsulfinyl: CS(=O)CSC[N+](=O)[O-] | CS(=O)[CH-]SC[N+](=O)[O-] | 348.1